**Computed conformers (isolated molecules, atoms numbered as in the SMILES, hydrogens last, machine-learned potential, ±0.4 kJ/mol)**

O=C(O)c1ccc(S)cn1:

| conformer | shape | relative energy (kJ/mol) |
| --- | --- | --- |
| 1 | O1-C2-O3-H11 180°; O1-C2-C4-C5 0°; C6-C7-S8-H14 180°; hydrogen bond O3-H···N10 2.00 Å | 0.00 |
| 2 | O1-C2-O3-H11 -180°; O1-C2-C4-C5 0°; C6-C7-S8-H14 1°; hydrogen bond O3-H···N10 2.00 Å | 1.07 |
| 3 | O1-C2-O3-H11 0°; O1-C2-C4-C5 0°; C6-C7-S8-H14 -179° | 13.53 |
| 4 | O1-C2-O3-H11 0°; O1-C2-C4-C5 -1°; C6-C7-S8-H14 1° | 15.06 |
| 5 | O1-C2-O3-H11 0°; O1-C2-C4-C5 -178°; C6-C7-S8-H14 -180° | 18.87 |

CC#Cc1ccnc([C@H]2CO2)n1:

| conformer | shape | relative energy (kJ/mol) |
| --- | --- | --- |
| 1 | N7-C8-C9-C10 156° | 0.00 |
| 2 | N7-C8-C9-C10 -25° | 0.04 |

N[C@H](c1cncc(C(=O)F)n1)C(F)F:

| conformer | shape | relative energy (kJ/mol) |
| --- | --- | --- |
| 1 | H15-N1-C2-C3 74°; N1-C2-C3-C4 7°; C6-C7-C8-O9 1°; N1-C2-C12-F13 -60° | 0.00 |
| 2 | H15-N1-C2-C3 54°; N1-C2-C3-C4 128°; C6-C7-C8-O9 0°; N1-C2-C12-F13 -176° | 1.22 |
| 3 | H15-N1-C2-C3 44°; N1-C2-C3-C4 158°; C6-C7-C8-O9 2°; N1-C2-C12-F13 67° | 3.27 |
| 4 | H15-N1-C2-C3 -63°; N1-C2-C3-C4 -42°; C6-C7-C8-O9 -1°; N1-C2-C12-F13 180° | 7.18 |
| 5 | H15-N1-C2-C3 31°; N1-C2-C3-C4 148°; C6-C7-C8-O9 1°; N1-C2-C12-F13 175° | 7.87 |

CN(C)[N@]1C[C@H]1c1ccccc1:

| conformer | shape | relative energy (kJ/mol) |
| --- | --- | --- |
| 1 | C1-N2-N4-C5 -89°; C5-C6-C7-C8 -131° | 0.00 |
| 2 | C1-N2-N4-C5 155°; C5-C6-C7-C8 -46° | 7.56 |
| 3 | C1-N2-N4-C5 154°; C5-C6-C7-C8 142° | 7.91 |
| 4 | C1-N2-N4-C5 155°; C5-C6-C7-C8 151° | 8.27 |

CNc1ccccc1S:

| conformer | shape | relative energy (kJ/mol) |
| --- | --- | --- |
| 1 | C1-N2-C3-C4 -16°; C7-C8-S9-H18 -123° | 0.00 |
| 2 | C1-N2-C3-C4 -101°; C7-C8-S9-H18 -161° | 15.03 |

CC(=O)OC(=O)COC(F)(F)F:

| conformer | shape | relative energy (kJ/mol) |
| --- | --- | --- |
| 1 | C1-C2-O4-C5 -165°; C2-O4-C5-O6 -133°; O4-C5-C7-O8 21°; C5-C7-O8-C9 89°; C7-O8-C9-F10 66° | 0.00 |
| 2 | C1-C2-O4-C5 -165°; C2-O4-C5-O6 -135°; O4-C5-C7-O8 24°; C5-C7-O8-C9 -168°; C7-O8-C9-F10 -180° | 0.93 |
| 3 | C1-C2-O4-C5 -35°; C2-O4-C5-O6 -10°; O4-C5-C7-O8 -180°; C5-C7-O8-C9 95°; C7-O8-C9-F10 68° | 5.50 |
| 4 | C1-C2-O4-C5 -175°; C2-O4-C5-O6 -154°; O4-C5-C7-O8 161°; C5-C7-O8-C9 -91°; C7-O8-C9-F10 173° | 5.67 |
| 5 | C1-C2-O4-C5 -36°; C2-O4-C5-O6 -9°; O4-C5-C7-O8 -179°; C5-C7-O8-C9 -177°; C7-O8-C9-F10 -179° | 7.20 |